Reaction enthalpies from bond strengths, computed (gas phase, 298.15 K, bond dissociation enthalpies in kcal/mol, ±0.5 kcal/mol)

O=C(C=CCF)CCl + F (hydrogen fluoride) -> FCF + C=CC(=O)CCl; broken C-C in O=C(C=CCF)CCl 103.1, F-H in F (hydrogen fluoride) 136.3; formed C-F in FCF 119.6, C-H in C=CC(=O)CCl 111.2; ΔH 239.4 - 230.8 = 8.6 kcal/mol

C=CCC(C=C)C=O + ClCl (chlorine) -> C=CCC(Cl)(C=C)C=O + Cl (hydrogen chloride); broken C-H in C=CCC(C=C)C=O 78.2, Cl-Cl in ClCl (chlorine) 57.8; formed C-Cl in C=CCC(Cl)(C=C)C=O 62.8, H-Cl in Cl (hydrogen chloride) 103.0; ΔH 136.0 - 165.8 = -29.8 kcal/mol